## Computed electron affinities of radicals (gas phase, 298.15 K, from a machine-learned potential, ±2 kJ/mol)

{"radical": "CC(C[N+](=O)[O-])O[O]", "anion": "CC(C[N+](=O)[O-])O[O-]", "electron_affinity_kj_per_mol": 194}
{"radical": "[C]#CCOC(=N)CCC#N", "anion": "[C-]#CCOC(=N)CCC#N", "electron_affinity_kj_per_mol": 331}
{"radical": "C#CCOC(=N)C[CH]C#N", "anion": "C#CCOC(=N)C[CH-]C#N", "electron_affinity_kj_per_mol": 193}
{"radical": "C=CC1=C[N]C(N)=N1", "anion": "C=Cc1c[n-]c(N)n1", "electron_affinity_kj_per_mol": 196}
{"radical": "C=Cc1c[nH]c([NH])n1", "anion": "C=Cc1c[nH]c([NH-])n1", "electron_affinity_kj_per_mol": 162}
{"radical": "[CH2]C(=O)CC(=O)CC(=O)CCl", "anion": "[CH2-]C(=O)CC(=O)CC(=O)CCl", "electron_affinity_kj_per_mol": 272}
{"radical": "CC(=O)[CH]C(=O)CC(=O)CCl", "anion": "CC(=O)[CH-]C(=O)CC(=O)CCl", "electron_affinity_kj_per_mol": 315}
{"radical": "CC(=O)CC(=O)[CH]C(=O)CCl", "anion": "CC(=O)CC(=O)[CH-]C(=O)CCl", "electron_affinity_kj_per_mol": 318}
{"radical": "CC(=O)CC(=O)CC(=O)[CH]Cl", "anion": "CC(=O)CC(=O)CC(=O)[CH-]Cl", "electron_affinity_kj_per_mol": 257}
{"radical": "[CH2]C(=O)NC1CC(CN)CCC1=O", "anion": "[CH2-]C(=O)NC1CC(CN)CCC1=O", "electron_affinity_kj_per_mol": 172}
{"radical": "CC(=O)[N]C1CC(CN)CCC1=O", "anion": "CC(=O)[N-]C1CC(CN)CCC1=O", "electron_affinity_kj_per_mol": 289}
{"radical": "CC(=O)N[C]1CC(CN)CCC1=O", "anion": "CC(=O)N[C-]1CC(CN)CCC1=O", "electron_affinity_kj_per_mol": 171}
{"radical": "CC(=O)NC1CC(CN)C[CH]C1=O", "anion": "CC(=O)NC1CC(CN)C[CH-]C1=O", "electron_affinity_kj_per_mol": 211}